## Conformers, calculated (isolated molecules, atoms numbered as in the SMILES, hydrogens last, from a machine-learned potential, ±0.004 eV)

### CSN1CCC(OC(C)=O)CC1

conformer,shape,energy above the lowest (eV)
1,C1-S2-N3-C4 66°; C5-C6-O7-C8 -81°; C6-O7-C8-C9 179°; S2 on N3 equatorial; O7 on C6 equatorial,0.000
2,C1-S2-N3-C4 110°; C5-C6-O7-C8 81°; C6-O7-C8-C9 180°; S2 on N3 equatorial; O7 on C6 equatorial,0.051
3,C1-S2-N3-C4 -114°; C5-C6-O7-C8 81°; C6-O7-C8-C9 -179°; S2 on N3 equatorial; O7 on C6 axial,0.055
4,C1-S2-N3-C4 -115°; C5-C6-O7-C8 81°; C6-O7-C8-C9 -179°; S2 on N3 axial; O7 on C6 equatorial,0.064
5,C1-S2-N3-C4 -113°; C5-C6-O7-C8 -64°; C6-O7-C8-C9 179°; S2 on N3 axial; O7 on C6 equatorial,0.200

### ClC1CCN(Br)CC1

conformer,shape,energy above the lowest (eV)
1,Cl1 on C2 equatorial; Br6 on N5 equatorial,0.000
2,Cl1 on C2 axial; Br6 on N5 axial,0.031
3,Cl1 on C2 equatorial; Br6 on N5 axial,0.050
4,differs in other angles,0.300

### ClC1CCN(C2CC2)CC1

conformer,shape,energy above the lowest (eV)
1,C4-N5-C6-C7 -84°; Cl1 on C2 equatorial; C6 on N5 equatorial,0.000
2,C4-N5-C6-C7 151°; Cl1 on C2 equatorial; C6 on N5 axial,0.098
3,C4-N5-C6-C7 -82°; Cl1 on C2 axial; C6 on N5 axial,0.122
4,C4-N5-C6-C7 52°; Cl1 on C2 equatorial; C6 on N5 equatorial,0.193
5,C4-N5-C6-C7 152°,0.281

### ClC1CCN(c2ccccc2)CC1

conformer,shape,energy above the lowest (eV)
1,C4-N5-C6-C7 -59°,0.000
2,C4-N5-C6-C7 122°,0.006
3,C4-N5-C6-C7 -168°,0.231
4,C4-N5-C6-C7 9°,0.262